**Conformers, calculated (gas phase, atoms numbered as in the SMILES, hydrogens last, ±0.004 eV)**

**N[C@@H]1CC[C@@](/C=N/O)(C(=O)n2cccc2)CO1**

conformer  shape                                                                                                                                                   energy above the lowest (eV)
1          H18-N1-C2-C3 178°; C4-C5-C6-N7 79°; C6-N7-O8-H26 -178°; C4-C5-C9-O10 7°; C5-C9-N11-C12 -174°; N1 on C2 equatorial; C6 on C5 axial; C9 on C5 equatorial  0.000
2          H18-N1-C2-C3 61°; C4-C5-C6-N7 149°; C6-N7-O8-H26 179°; C4-C5-C9-O10 112°; C5-C9-N11-C12 -9°; N1 on C2 equatorial; C6 on C5 axial; C9 on C5 equatorial   0.030
3          H18-N1-C2-C3 -172°; C4-C5-C6-N7 7°; C6-N7-O8-H26 178°; C4-C5-C9-O10 114°; C5-C9-N11-C12 -4°; N1 on C2 equatorial; C6 on C5 axial; C9 on C5 equatorial   0.135
4          H18-N1-C2-C3 177°; C4-C5-C6-N7 8°; C6-N7-O8-H26 -179°; C4-C5-C9-O10 -120°; C5-C9-N11-C12 0°; N1 on C2 equatorial; C6 on C5 axial; C9 on C5 equatorial   0.138
5          H18-N1-C2-C3 -51°; C4-C5-C6-N7 81°; C6-N7-O8-H26 -179°; C4-C5-C9-O10 7°; C5-C9-N11-C12 -174°; N1 on C2 equatorial; C6 on C5 axial; C9 on C5 equatorial  0.147

**N[C@@H]1CC[C@@](/C=N\O)(C(=O)n2cccc2)CO1**

conformer  shape                                                                                                                                                    energy above the lowest (eV)
1          H18-N1-C2-C3 59°; C4-C5-C6-N7 75°; C6-N7-O8-H26 176°; C4-C5-C9-O10 13°; C5-C9-N11-C12 -178°; N1 on C2 equatorial; C6 on C5 axial; C9 on C5 equatorial    0.000
2          H18-N1-C2-C3 60°; C4-C5-C6-N7 13°; C6-N7-O8-H26 -180°; C4-C5-C9-O10 111°; C5-C9-N11-C12 -2°; N1 on C2 equatorial; C6 on C5 axial; C9 on C5 equatorial    0.123
3          H18-N1-C2-C3 -171°; C4-C5-C6-N7 76°; C6-N7-O8-H26 176°; C4-C5-C9-O10 13°; C5-C9-N11-C12 -176°; N1 on C2 equatorial; C6 on C5 axial; C9 on C5 equatorial  0.145
4          H18-N1-C2-C3 -87°; C4-C5-C6-N7 75°; C6-N7-O8-H26 176°; C4-C5-C9-O10 13°; C5-C9-N11-C12 1°; N1 on C2 equatorial; C6 on C5 axial; C9 on C5 equatorial      0.184
5          H18-N1-C2-C3 175°; C4-C5-C6-N7 78°; C6-N7-O8-H26 175°; C4-C5-C9-O10 11°; C5-C9-N11-C12 -175°                                                             0.225

**N[C@@H]1CC[C@@H](/C=N/O)[C@@H](OC2CCCCCCC2)[C@H]1Cl**

conformer  shape                                                                                                                                                                                   energy above the lowest (eV)
1          H21-N1-C2-C3 179°; C4-C5-C6-N7 9°; C6-N7-O8-H30 179°; C5-C9-O10-C11 -99°; C9-O10-C11-C12 151°; N1 on C2 equatorial; C6 on C5 equatorial; O10 on C9 axial; Cl20 on C19 equatorial        0.000
2          H21-N1-C2-C3 -59°; C4-C5-C6-N7 -125°; C6-N7-O8-H30 -179°; C5-C9-O10-C11 -135°; C9-O10-C11-C12 -149°; N1 on C2 equatorial; C6 on C5 equatorial; O10 on C9 axial; Cl20 on C19 equatorial  0.007
3          H21-N1-C2-C3 179°; C4-C5-C6-N7 -128°; C6-N7-O8-H30 -179°; C5-C9-O10-C11 -138°; C9-O10-C11-C12 83°; N1 on C2 equatorial; C6 on C5 equatorial; O10 on C9 axial; Cl20 on C19 equatorial    0.011
4          H21-N1-C2-C3 -61°; C4-C5-C6-N7 10°; C6-N7-O8-H30 179°; C5-C9-O10-C11 -96°; C9-O10-C11-C12 -85°; N1 on C2 equatorial; C6 on C5 equatorial; O10 on C9 axial; Cl20 on C19 equatorial       0.035
5          H21-N1-C2-C3 178°; C4-C5-C6-N7 5°; C6-N7-O8-H30 180°; C5-C9-O10-C11 -134°; C9-O10-C11-C12 -150°; N1 on C2 equatorial; C6 on C5 equatorial; O10 on C9 axial; Cl20 on C19 equatorial      0.065